Conformers of C=C[C@@H](CC#N)N/C=C/c1ccc(Cl)cc1, computed (gas phase, atoms numbered as in the SMILES, hydrogens last, machine-learned potential, ±0.1 kcal/mol)

conformer	shape	ΔE (kcal/mol)
1	C1-C2-C3-C4 113°; C2-C3-C4-C5 65°; C2-C3-N7-C8 70°; C3-N7-C8-C9 11°; C8-C9-C10-C11 157°	0.00
2	C1-C2-C3-C4 0°; C2-C3-C4-C5 68°; C2-C3-N7-C8 167°; C3-N7-C8-C9 -18°; C8-C9-C10-C11 -19°	0.30
3	C1-C2-C3-C4 112°; C2-C3-C4-C5 62°; C2-C3-N7-C8 168°; C3-N7-C8-C9 -14°; C8-C9-C10-C11 19°	0.33
4	C1-C2-C3-C4 -135°; C2-C3-C4-C5 -65°; C2-C3-N7-C8 168°; C3-N7-C8-C9 -13°; C8-C9-C10-C11 16°	0.34
5	C1-C2-C3-C4 -135°; C2-C3-C4-C5 66°; C2-C3-N7-C8 168°; C3-N7-C8-C9 139°; C8-C9-C10-C11 160°	0.50